## Reaction energies, computed (isolated molecules, 298.15 K, from a machine-learned potential, ±0.03 eV)

| reaction | type | ΔH (eV) | Gibbs energy of reaction (eV) |
| --- | --- | --- | --- |
| CN(C=O)CC(N)=O + C (methane) -> CC(N)=O (acetamide) + CN(C)C=O (N,N-dimethylformamide) | exchange of groups with methane | 0.234 | 0.052 |
| C=CC(Br)OC#N + N (ammonia) -> C=CC(N)OC#N + Br (hydrogen bromide) | exchange of bromine for amino | -0.333 | -0.301 |
| C=Cc1ccc(CN)o1 + C=CC=C (1,3-butadiene) -> NCc1ccc(C2CC=CCC2)o1 | Diels-Alder reaction with 1,3-butadiene | -1.584 | -0.948 |
| CN(C)CC(F)P(C)C + ClCl (chlorine) -> CN(C)CC(F)P(C)CCl + Cl (hydrogen chloride) | chlorination of a saturated carbon | -1.179 | -1.151 |
| CNc1ncc(C)[nH]1 + O[N+](=O)[O-] (nitric acid) -> CNc1nc([N+](=O)[O-])c(C)[nH]1 + O (water) | nitration of the aromatic ring with nitric acid | -1.335 | -1.285 |
| O=C1CCCN1Br + ClCl (chlorine) -> O=C1CC(Cl)CN1Br + Cl (hydrogen chloride) | chlorination of a saturated carbon | -1.234 | -1.214 |